Proton affinities, computed (gas phase, 298.15 K, machine-learned potential, ±0.5 kcal/mol)

**CC(=O)Cc1ccc(S)s1**

| ion formed | atom | proton affinity (kcal/mol) |
| --- | --- | --- |
| CC(=[OH+])Cc1ccc(S)s1 | O | 201.3 |
| CC(=O)Cc1ccc([SH2+])s1 | S | 192.1 |

**CC(=O)Nc1ccc(C#N)s1**

| ion formed | atom | proton affinity (kcal/mol) |
| --- | --- | --- |
| CC(=O)Nc1ccc(C#[NH+])s1 | N | 204.4 |
| CC(=[OH+])Nc1ccc(C#N)s1 | O | 200.4 |

**CC(=O)Nc1ccc(C(=O)O)s1**

| ion formed | atom | proton affinity (kcal/mol) |
| --- | --- | --- |
| CC(=O)Nc1ccc(C(O)=[OH+])s1 | O | 209.2 |
| CC(=[OH+])Nc1ccc(C(=O)O)s1 | O | 205.8 |

**CC(=O)Nc1ccc(C(C)C)s1**

| ion formed | atom | proton affinity (kcal/mol) |
| --- | --- | --- |
| CC(=[OH+])Nc1ccc(C(C)C)s1 | O | 213.3 |

**CC(=O)Nc1ccc(C(F)(F)F)s1**

| ion formed | atom | proton affinity (kcal/mol) |
| --- | --- | --- |
| CC(=[OH+])Nc1ccc(C(F)(F)F)s1 | O | 203.3 |

**CC(=O)Nc1ccc(C)s1**

| ion formed | atom | proton affinity (kcal/mol) |
| --- | --- | --- |
| CC(=[OH+])Nc1ccc(C)s1 | O | 212.5 |

**CC(=O)Nc1ccc(C=O)s1**

| ion formed | atom | proton affinity (kcal/mol) |
| --- | --- | --- |
| CC(=O)Nc1ccc(C=[OH+])s1 | O | 217.9 |
| CC(=[OH+])Nc1ccc(C=O)s1 | O | 204.7 |